**Computed electron affinities of radicals (gas phase, 298.15 K, from a machine-learned potential, ±1.9 kJ/mol)**

radical: anion | electron affinity (kJ/mol)
C=CCC[CH]C(C)=O: C=CCC[CH-]C(C)=O | 173
[CH2]C(=O)OC(C)C=C: C=CC(C)OC([CH2-])=O | 175
[CH2]C(=O)CCCC=C: C=CCCCC([CH2-])=O | 187
COC(C[O])OC: COC(C[O-])OC | 198
CSCC=NC[O]: CSCC=NC[O-] | 234